Calculated positions (Å) and forces (eV/Å, ±0.009), a distorted molecule. Atoms in the order of the SMILES, hydrogens last

O=C(O)C/C=C\c1cccs1

Energy above the relaxed shape: 4.233 eV

Positions:
O1 -2.192 0.023 -1.714
C2 -1.847 1.009 -1.347
O3 -1.868 2.301 -2.011
C4 -1.032 1.541 -0.067
C5 0.443 1.616 -0.156
C6 1.354 0.836 0.116
C7 1.199 -0.524 0.537
C8 0.165 -1.421 0.320
C9 0.336 -2.672 0.882
C10 1.609 -2.850 1.637
S11 2.438 -1.109 1.548
H12 -2.277 2.009 -2.765
H13 -1.239 0.545 0.647
H14 -1.589 2.468 0.423
H15 0.681 2.848 -0.503
H16 2.438 1.124 -0.011
H17 -0.569 -1.146 -0.324
H18 -0.131 -3.596 0.633
H19 2.083 -3.500 2.183

Forces:
O1 -2.930 -7.292 -2.883
C2 5.591 11.842 4.488
O3 0.224 -1.835 2.087
C4 -3.031 -4.463 3.288
C5 -5.443 10.479 -3.291
C6 6.775 -4.163 0.818
C7 -0.281 -0.989 0.862
C8 2.341 0.486 0.946
C9 4.705 -1.943 2.486
C10 -4.344 7.982 -4.943
S11 -1.076 -3.321 0.306
H12 -1.760 -0.069 -3.864
H13 0.355 2.698 -0.986
H14 1.430 -1.971 -1.388
H15 -0.067 -3.764 0.891
H16 -1.365 -0.017 0.232
H17 -2.194 0.303 -1.690
H18 -0.998 -0.179 -0.056
H19 2.066 -3.786 2.696

Bond to hydrogen, length, relaxed length, force on H away from its neighbour:
O3–H12 0.906 0.965 4.032
C4–H13 1.243 1.086 -2.788
C4–H14 1.187 1.089 -2.783
C5–H15 1.302 1.081 -3.812
C6–H16 1.129 1.084 -1.341
C8–H17 1.014 1.080 2.742
C9–H18 1.065 1.080 0.606
C10–H19 0.972 1.077 5.052